Reaction enthalpies from bond strengths, calculated (isolated molecules, 298.15 K, bond dissociation enthalpies in kJ/mol, from a machine-learned potential, ±2 kJ/mol)

C#CCC(=O)SCCC(=O)O + S → C#CCC(=O)SCS + CC(=O)O
Broken: C-C in C#CCC(=O)SCCC(=O)O 339.8, S-H in S 380.5
Formed: C-S in C#CCC(=O)SCS 286.3, C-H in CC(=O)O 412.6
ΔH = 720.3 - 698.9 = 21.4 kJ/mol